# Calculated reaction energies (gas phase, 298.15 K, ±3 kJ/mol)

reaction: type, heat of reaction (kJ/mol)
- C=CC(C#CC)OC(=O)CCN + BrBr → CC#CC(OC(=O)CCN)C(Br)CBr: addition of bromine to the C=C bond, -120.7
- C=CC(C#CC)OC(=O)CCN + C → C#CC + C=CC(C)OC(=O)CCN: exchange of groups with methane, 6.7